Calculated geometry (isolated molecules, Å, at the energy minimum)

C#C[C@H]1CC[C@@H](C(F)(F)F)O1, C7H7F3O

18
C#C[C@H]1CC[C@@H](C(F)(F)F)O1
H 1.648 -1.245 -0.900
C -0.119 -1.213 0.384
H 1.294 -0.770 1.964
H -2.577 2.934 0.636
H -1.172 -1.019 0.181
C 0.749 -0.647 -0.738
C 0.586 0.972 0.931
C 0.033 -0.587 -2.072
C 0.348 -0.390 1.580
H 0.023 -2.282 0.510
O 1.138 0.663 -0.353
F -1.080 0.143 -2.026
F -0.309 -1.828 -2.452
H -0.377 -0.348 2.387
C -0.652 1.752 0.810
C -1.678 2.377 0.725
F 0.814 -0.076 -3.024
H 1.333 1.563 1.456

Rotational constants (GHz): 1.834, 0.865, 0.760

COCN[C@H]1CCO1, C5H11NO2

19
COCN[C@H]1CCO1
C -0.857 1.578 1.383
O -0.613 1.057 -0.659
C 1.200 -1.518 0.413
N 0.833 -0.206 0.867
H 0.339 -2.175 0.584
H 1.045 -1.836 -2.835
C -0.441 0.327 0.604
H -1.168 -0.488 0.650
H 1.575 0.472 0.773
C -1.286 2.134 0.026
H 0.008 2.088 1.803
H -0.894 3.106 -0.267
H 2.038 -1.863 1.013
H -1.617 1.448 2.147
H 0.120 -0.625 -1.921
H -0.158 -2.363 -1.642
H -2.362 2.103 -0.148
O 1.642 -1.636 -0.918
C 0.597 -1.604 -1.873

Rotational constants (GHz): 4.295, 1.270, 1.049

C#C[C@H]1C(=O)NC(=O)[C@H]1c1ccc(C)cc1, C13H11NO2

27
C#C[C@H]1C(=O)NC(=O)[C@H]1c1ccc(C)cc1
H -0.321 -1.269 -1.062
O -2.212 -1.832 2.027
C -2.413 0.782 -0.407
C -1.648 1.600 -1.333
H 0.349 1.364 2.249
H 4.472 -1.193 0.668
H 4.348 -0.550 -0.965
C 4.099 -0.356 0.077
C 2.101 0.607 1.271
C -3.042 -0.457 -1.055
H -3.267 1.365 -0.050
H -3.452 -2.347 -0.228
H -0.450 2.887 -2.760
C 2.617 -0.196 0.257
C -2.299 -1.134 1.053
C -1.013 2.289 -2.088
H 2.094 -1.490 -1.371
N -3.000 -1.456 -0.099
H -1.823 0.842 1.705
C -0.163 0.064 0.625
O -3.528 -0.554 -2.148
H 2.777 1.142 1.925
H 4.631 0.538 0.395
C 0.728 0.734 1.455
C 1.717 -0.866 -0.572
C -1.650 0.228 0.824
C 0.347 -0.741 -0.393

Rotational constants (GHz): 0.907, 0.383, 0.327